**Computed bond lengths and angles (gas phase, atoms numbered as in the SMILES, hydrogens last)**

CN(C)c1nc(C(F)F)nn1C=O:

| bond | length (Å) |
| --- | --- |
| C1-N2 | 1.457 |
| N2-C3 | 1.458 |
| N2-C4 | 1.355 |
| C4:N5 | 1.316 |
| N5:C6 | 1.363 |
| C6-C7 | 1.491 |
| C7-F8 | 1.353 |
| C7-F9 | 1.354 |
| C6:N10 | 1.305 |
| N10:N11 | 1.379 |
| N11-C12 | 1.399 |
| C12=O13 | 1.199 |
| N11:C4 | 1.390 |
| C1-H14 | 1.087 |
| C1-H15 | 1.093 |
| C1-H16 | 1.085 |
| C3-H17 | 1.082 |
| C3-H18 | 1.087 |
| C3-H19 | 1.094 |
| C7-H20 | 1.088 |
| C12-H21 | 1.094 |

| angle | value (degrees) |
| --- | --- |
| C1-N2-C3 | 113.1 |
| C1-N2-C4 | 114.3 |
| C3-N2-C4 | 119.5 |
| N2-C4-N5 | 125.4 |
| N2-C4-N11 | 125.1 |
| N5-C4-N11 | 109.5 |
| C4-N5-C6 | 103.1 |
| N5-C6-C7 | 123.4 |
| N5-C6-N10 | 116.6 |
| C7-C6-N10 | 120.1 |
| C6-C7-F8 | 110.1 |
| C6-C7-F9 | 110.3 |
| F8-C7-F9 | 107.3 |
| C6-N10-N11 | 102.2 |

CN(C)c1nc(C(N)(C(=O)O)C(=O)O)no1:

| bond | length (Å) |
| --- | --- |
| C1-N2 | 1.451 |
| N2-C3 | 1.451 |
| N2-C4 | 1.335 |
| C4:N5 | 1.312 |
| N5:C6 | 1.362 |
| C6-C7 | 1.506 |
| C7-N8 | 1.450 |
| C7-C9 | 1.552 |
| C9=O10 | 1.200 |
| C9-O11 | 1.320 |
| C7-C12 | 1.553 |
| C12=O13 | 1.206 |
| C12-O14 | 1.316 |
| C6:N15 | 1.303 |
| N15:O16 | 1.413 |
| O16:C4 | 1.343 |
| C1-H17 | 1.087 |
| C1-H18 | 1.092 |
| C1-H19 | 1.084 |
| C3-H20 | 1.088 |
| C3-H21 | 1.084 |
| C3-H22 | 1.092 |
| N8-H23 | 1.013 |
| N8-H24 | 1.015 |
| O11-H25 | 0.977 |
| O14-H26 | 0.987 |

| angle | value (degrees) |
| --- | --- |
| C1-N2-C3 | 117.7 |
| C1-N2-C4 | 120.5 |
| C3-N2-C4 | 118.3 |
| N2-C4-N5 | 127.6 |
| N2-C4-O16 | 118.5 |
| N5-C4-O16 | 113.9 |
| C4-N5-C6 | 101.2 |
| N5-C6-C7 | 123.7 |
| N5-C6-N15 | 116.4 |
| C7-C6-N15 | 120.0 |
| C6-C7-N8 | 111.9 |
| C6-C7-C9 | 108.6 |
| C6-C7-C12 | 107.9 |
| N8-C7-C9 | 110.4 |

CN(C)c1nc(C(N)=O)nc2c(S(C)(=O)=O)cccc12:

| bond | length (Å) |
| --- | --- |
| C1-N2 | 1.456 |
| N2-C3 | 1.454 |
| N2-C4 | 1.357 |
| C4:N5 | 1.325 |
| N5:C6 | 1.339 |
| C6-C7 | 1.520 |
| C7-N8 | 1.352 |
| C7=O9 | 1.213 |
| C6:N10 | 1.313 |
| N10:C11 | 1.359 |
| C11:C12 | 1.419 |
| C12-S13 | 1.777 |
| S13-C14 | 1.763 |
| S13=O15 | 1.432 |
| S13=O16 | 1.435 |
| C12:C17 | 1.374 |
| C17:C18 | 1.406 |
| C18:C19 | 1.375 |
| C19:C20 | 1.412 |
| C20:C4 | 1.445 |
| C20:C11 | 1.413 |
| C1-H21 | 1.092 |
| C1-H22 | 1.088 |
| C1-H23 | 1.084 |
| C3-H24 | 1.091 |
| C3-H25 | 1.085 |
| C3-H26 | 1.091 |
| N8-H27 | 1.006 |
| N8-H28 | 1.002 |
| C14-H29 | 1.088 |
| C14-H30 | 1.086 |
| C14-H31 | 1.086 |
| C17-H32 | 1.081 |
| C18-H33 | 1.080 |
| C19-H34 | 1.079 |

| angle | value (degrees) |
| --- | --- |
| C1-N2-C3 | 114.3 |
| C1-N2-C4 | 117.9 |
| C3-N2-C4 | 122.4 |
| N2-C4-N5 | 116.8 |
| N2-C4-C20 | 122.7 |
| N5-C4-C20 | 120.5 |
| C4-N5-C6 | 117.5 |
| N5-C6-C7 | 116.2 |
| N5-C6-N10 | 127.7 |
| C7-C6-N10 | 116.2 |
| C6-C7-N8 | 112.9 |
| C6-C7-O9 | 122.3 |
| N8-C7-O9 | 124.8 |
| C6-N10-C11 | 115.8 |

CN(C)c1nc(/C=N/O)ccc1OC[C@H]1CCCOC1:

| bond | length (Å) |
| --- | --- |
| C1-N2 | 1.454 |
| N2-C3 | 1.460 |
| N2-C4 | 1.395 |
| C4:N5 | 1.331 |
| N5:C6 | 1.342 |
| C6-C7 | 1.467 |
| C7=N8 | 1.276 |
| N8-O9 | 1.397 |
| C6:C10 | 1.388 |
| C10:C11 | 1.389 |
| C11:C12 | 1.381 |
| C12-O13 | 1.371 |
| O13-C14 | 1.435 |
| C14-C15 | 1.510 |
| C15-C16 | 1.526 |
| C16-C17 | 1.524 |
| C17-C18 | 1.518 |
| C18-O19 | 1.416 |
| O19-C20 | 1.415 |
| C12:C4 | 1.416 |
| C20-C15 | 1.523 |
| C1-H21 | 1.089 |
| C1-H22 | 1.095 |
| C1-H23 | 1.085 |
| C3-H24 | 1.089 |
| C3-H25 | 1.084 |
| C3-H26 | 1.096 |
| C7-H27 | 1.086 |
| O9-H28 | 0.960 |
| C10-H29 | 1.079 |
| C11-H30 | 1.081 |
| C14-H31 | 1.096 |
| C14-H32 | 1.092 |
| C15-H33 | 1.094 |
| C16-H34 | 1.096 |
| C16-H35 | 1.091 |
| C17-H36 | 1.092 |
| C17-H37 | 1.091 |
| C18-H38 | 1.088 |
| C18-H39 | 1.099 |
| C20-H40 | 1.101 |
| C20-H41 | 1.087 |

| angle | value (degrees) |
| --- | --- |
| C1-N2-C3 | 111.4 |
| C1-N2-C4 | 115.4 |
| C3-N2-C4 | 116.2 |
| N2-C4-N5 | 117.9 |
| N2-C4-C12 | 121.3 |
| N5-C4-C12 | 120.8 |
| C4-N5-C6 | 119.7 |
| N5-C6-C7 | 114.2 |
| N5-C6-C10 | 123.0 |
| C7-C6-C10 | 122.8 |
| C6-C7-N8 | 120.6 |
| C7-N8-O9 | 110.4 |
| C6-C10-C11 | 117.6 |
| C10-C11-C12 | 119.9 |